## Conformers (calculated, isolated molecules, atoms numbered as in the SMILES, hydrogens last, ±0.4 kJ/mol)

### CN[C@H]1CCC[C@H]2C[C@H]3CCCC[C@@H]3C[C@H]21

conformer: shape | energy above the lowest (kJ/mol)
1: C1-N2-C3-C4 73°; N2 on C3 axial; C8 on C7 axial; C15 on C16 equatorial; C6 on C7 equatorial; C10 on C9 equatorial; C13 on C14 equatorial; C3 on C16 axial; C8 on C9 equatorial; C15 on C14 equatorial | 0.00
2: C1-N2-C3-C4 132°; N2 on C3 axial; C8 on C7 axial; C15 on C16 equatorial; C6 on C7 equatorial; C10 on C9 equatorial; C13 on C14 equatorial; C3 on C16 axial; C8 on C9 equatorial; C15 on C14 equatorial | 1.19
3: C1-N2-C3-C4 69° | 9.86
4: C1-N2-C3-C4 -48°; N2 on C3 axial; C8 on C7 axial; C15 on C16 equatorial; C6 on C7 equatorial; C10 on C9 equatorial; C13 on C14 equatorial; C3 on C16 axial; C8 on C9 equatorial; C15 on C14 equatorial | 24.45
5: C1-N2-C3-C4 70° | 24.46

### CN[C@H]1CCC[C@H]2C[C@@H]3CCCC[C@H]3C[C@@H]21

conformer: shape; energy above the lowest (kJ/mol)
1: C1-N2-C3-C4 70°; 0.00
2: C1-N2-C3-C4 -71°; 4.74
3: C1-N2-C3-C4 139°; 7.73
4: C1-N2-C3-C4 131°; 11.16
5: C1-N2-C3-C4 71°; 24.10

### CN[C@H]1CCC[C@H]2C[C@@H]3CCCC[C@@H]3C[C@@H]21

conformer: shape | energy above the lowest (kJ/mol)
1: C1-N2-C3-C4 68°; N2 on C3 equatorial; C8 on C7 equatorial; C15 on C16 equatorial; C6 on C7 equatorial; C10 on C9 axial; C13 on C14 equatorial; C3 on C16 equatorial; C8 on C9 equatorial; C15 on C14 axial | 0.00
2: C1-N2-C3-C4 -72°; N2 on C3 equatorial; C8 on C7 equatorial; C15 on C16 equatorial; C6 on C7 equatorial; C10 on C9 axial; C13 on C14 equatorial; C3 on C16 equatorial; C8 on C9 equatorial; C15 on C14 axial | 1.75
3: C1-N2-C3-C4 81° | 20.43
4: C1-N2-C3-C4 70° | 22.96
5: C1-N2-C3-C4 68° | 23.60